Bonds broken and formed, computed (isolated molecules, 298.15 K, bond dissociation enthalpies in kJ/mol, ±1.8 kJ/mol)

O=C(O)CC(=O)F + hydrogen chloride, Cl -> O=C(F)Cl + acetic acid, CC(=O)O
Broken: C-C in O=C(O)CC(=O)F 369.3, Cl-H in hydrogen chloride, Cl 431.1
Formed: C-Cl in O=C(F)Cl 355.6, C-H in acetic acid, CC(=O)O 412.6
ΔH = 800.4 - 768.2 = 32.2 kJ/mol

O=C(S)CBr + hydrogen bromide, Br -> O=C(Br)CBr + hydrogen sulfide, S
Broken: C-S in O=C(S)CBr 303.3, Br-H in hydrogen bromide, Br 364.7
Formed: C-Br in O=C(Br)CBr 275.5, S-H in hydrogen sulfide, S 380.5
ΔH = 668.0 - 656.0 = 12.0 kJ/mol

O=C(S)CC(F)F + chloromethane, CCl -> CSC(=O)CC(F)F + hydrogen chloride, Cl
Broken: S-H in O=C(S)CC(F)F 373.1, C-Cl in chloromethane, CCl 349.7
Formed: S-C in CSC(=O)CC(F)F 329.5, H-Cl in hydrogen chloride, Cl 431.1
ΔH = 722.8 - 760.6 = -37.8 kJ/mol

O=CC(=O)CCl + water, O -> OCCl + glyoxal, O=CC=O
Broken: C-C in O=CC(=O)CCl 325.1, O-H in water, O 496.4
Formed: C-O in OCCl 395.7, C-H in glyoxal, O=CC=O 366.6
ΔH = 821.5 - 762.3 = 59.2 kJ/mol

O=CC(=O)CF + hydrogen, [H][H] -> CC(=O)C=O + hydrogen fluoride, F
Broken: C-F in O=CC(=O)CF 419.1, H-H in hydrogen, [H][H] 435.4
Formed: C-H in CC(=O)C=O 398.2, F-H in hydrogen fluoride, F 570.3
ΔH = 854.5 - 968.5 = -114.0 kJ/mol